## Computed reaction enthalpies from bond strengths (gas phase, 298.15 K, bond dissociation enthalpies in kcal/mol, ±0.5 kcal/mol)

C=C(C(N)=O)C1CO1 + chloromethane, CCl → methyloxirane, CC1CO1 + C=C(Cl)C(N)=O
Broken: C-C in C=C(C(N)=O)C1CO1 106.5, C-Cl in chloromethane, CCl 83.6
Formed: C-C in methyloxirane, CC1CO1 96.7, C-Cl in C=C(Cl)C(N)=O 94.3
ΔH = 190.1 - 191.0 = -0.9 kcal/mol

CCCC(C)(C)Br + bromine, BrBr → hydrogen bromide, Br + CC(Br)CC(C)(C)Br
Broken: H-C in CCCC(C)(C)Br 98.6, Br-Br in bromine, BrBr 46.0
Formed: H-Br in hydrogen bromide, Br 87.2, C-Br in CC(Br)CC(C)(C)Br 69.6
ΔH = 144.6 - 156.8 = -12.2 kcal/mol

CC(=O)OC=CCOO + hydrogen fluoride, F → OOCC=CF + acetic acid, CC(=O)O
Broken: C-O in CC(=O)OC=CCOO 100.9, F-H in hydrogen fluoride, F 136.3
Formed: C-F in OOCC=CF 124.4, O-H in acetic acid, CC(=O)O 109.3
ΔH = 237.2 - 233.7 = 3.5 kcal/mol